**Tautomers, calculated (isolated molecules, 298.15 K, ±0.5 kcal/mol)**

tautomer A: tautomer B, ΔH (A to B) (kcal/mol), ΔG (A to B) (kcal/mol)
CC(C)(C)C1CC(=O)N(O)C1: CC(C)(C)C1C=C(O)N(O)C1, 21.5, 21.6
CC(C)(C)C1CC(=O)N(S(C)(=O)=O)C1: CC(C)(C)C1C=C(O)N(S(C)(=O)=O)C1, 18.6, 19.1
CC(C)(C)C1CC(=O)N(S)C1: CC(C)(C)C1C=C(O)N(S)C1, 21.6, 22.4
CC(C)(C)N1CC(C#N)CC1=O: CC(C)(C)N1CC(C#N)C=C1O, 27.3, 27.3
CC(C)(C)N1CC(C2CC2)CC1=O: CC(C)(C)N1CC(C2CC2)C=C1O, 28.6, 28.6
CC(C)(C)N1CC(C=O)CC1=O: CC(C)(C)N1CC(=CO)C=C1O, 32.5, 32.3
CC(C)(C)N1CC(C=O)CC1=O: CC(C)(C)N1CC(C=O)C=C1O, 27.5, 27.3
CC(C)(C)N1CC(C=O)CC1=O: CC(C)(C)N1CC(=CO)CC1=O, 8.1, 7.9
CC(C)(C)N1CC(CO)CC1=O: CC(C)(C)N1CC(CO)C=C1O, 27.3, 27.6
CC(C)(C)N1CC(F)CC1=O: CC(C)(C)N1CC(F)C=C1O, 25.1, 25.2
CC(C)(C)N1CC(O)CC1=O: CC(C)(C)N1CC(O)C=C1O, 25.8, 25.8
CC(C)(C)N1CC([N+](=O)[O-])CC1=O: CC(C)(C)N1CC([N+](=O)[O-])C=C1O, 25.1, 24.7
CC(C)(C)N1CC([N+](=O)[O-])CC1=O: CC(C)(C)N1CC(=[N+]([O-])O)C=C1O, 30.8, 30.3
CC(C)(C)N1CC([N+](=O)[O-])CC1=O: CC(C)(C)N1CC(=[N+]([O-])O)CC1=O, 10.3, 9.7
CC(C)(C)N1CCCC1=O: CC(C)(C)N1CCC=C1O, 28.9, 29.0
CC(C)C1CC(=O)N(C#N)C1: CC(C)C1C=C(O)N(C#N)C1, 23.6, 23.5